Bond lengths and angles (computed, gas phase, atoms numbered as in the SMILES, hydrogens last)

C1CNC[C@@H](SC[C@H]2CCOC2)C1:

bond: length (Å)
C1-C2: 1.520
C2-N3: 1.458
N3-C4: 1.457
C4-C5: 1.524
C5-S6: 1.809
S6-C7: 1.811
C7-C8: 1.517
C8-C9: 1.527
C9-C10: 1.519
C10-O11: 1.427
O11-C12: 1.427
C5-C13: 1.525
C13-C1: 1.527
C12-C8: 1.526

angle: value (degrees)
C2-C1-C13: 110.8
C1-C2-N3: 109.2
C2-N3-C4: 111.2
N3-C4-C5: 108.9
C4-C5-S6: 112.3
C4-C5-C13: 109.7
S6-C5-C13: 108.8
C5-S6-C7: 100.2
S6-C7-C8: 109.9
C7-C8-C9: 113.9
C7-C8-C12: 114.0
C9-C8-C12: 101.0
C8-C9-C10: 101.5
C9-C10-O11: 105.9

C1CNC[C@@]23CC[C@@H]2CCC[C@H]3C1:

bond: length (Å)
C1-C2: 1.527
C2-N3: 1.454
N3-C4: 1.454
C4-C5: 1.530
C5-C6: 1.552
C6-C7: 1.542
C7-C8: 1.543
C8-C9: 1.516
C9-C10: 1.523
C10-C11: 1.522
C11-C12: 1.532
C12-C13: 1.537
C13-C1: 1.528
C8-C5: 1.566
C12-C5: 1.543

angle: value (degrees)
C2-C1-C13: 115.3
C1-C2-N3: 117.7
C2-N3-C4: 114.7
N3-C4-C5: 119.7
C4-C5-C6: 112.4
C4-C5-C8: 116.5
C4-C5-C12: 115.4
C6-C5-C8: 86.9
C6-C5-C12: 110.7
C8-C5-C12: 111.7
C5-C6-C7: 89.2
C6-C7-C8: 88.0
C7-C8-C9: 120.0
C7-C8-C5: 88.6

C1CNC[C@@]23CC[C@H]2CCC[C@@H]3C1:

bond: length (Å)
C1-C2: 1.543
C2-N3: 1.465
N3-C4: 1.463
C4-C5: 1.537
C5-C6: 1.563
C6-C7: 1.559
C7-C8: 1.538
C8-C9: 1.506
C9-C10: 1.565
C10-C11: 1.547
C11-C12: 1.532
C12-C13: 1.516
C13-C1: 1.539
C8-C5: 1.533
C12-C5: 1.541

angle: value (degrees)
C2-C1-C13: 115.7
C1-C2-N3: 118.2
C2-N3-C4: 119.6
N3-C4-C5: 113.7
C4-C5-C6: 107.4
C4-C5-C8: 116.9
C4-C5-C12: 106.9
C6-C5-C8: 85.3
C6-C5-C12: 128.8
C8-C5-C12: 111.0
C5-C6-C7: 87.5
C6-C7-C8: 85.2
C7-C8-C9: 135.9
C7-C8-C5: 89.3